Calculated bonds broken and formed (isolated molecules, 298.15 K, bond dissociation enthalpies in kcal/mol, from a machine-learned potential, ±0.5 kcal/mol)

CC(=O)n1cncn1 + S (hydrogen sulfide) -> CS (methanethiol) + O=Cn1cncn1: ΔH 12.7 kcal/mol
  broken: C-C in CC(=O)n1cncn1 94.9, S-H in S (hydrogen sulfide) 90.9
  formed: C-S in CS (methanethiol) 74.4, C-H in O=Cn1cncn1 98.7